A distorted molecule: calculated positions (Å) and forces (kJ/mol/Å, ±0.9); atoms in the order of the SMILES, hydrogens last

CC(=O)N/C=N/C(=O)CC(=O)O

Energy above the relaxed shape: 422.9 kJ/mol

atom x y z Fx Fy Fz
C1 -4.102 1.558 -0.059 129.5 -251.3 -147.1
C2 -2.860 0.911 0.676 -131.8 232.1 -1059.3
O3 -2.992 0.311 1.580 -119.8 -525.0 1186.7
N4 -1.810 0.440 -0.203 23.8 333.8 -390.1
C5 -0.644 -0.014 0.213 280.4 -181.7 164.7
N6 0.454 -0.086 -0.518 -303.2 126.3 -140.4
C7 1.457 -0.817 -0.066 234.9 -97.4 559.9
O8 1.316 -1.681 0.877 36.6 107.3 -262.0
C9 2.892 -0.376 -0.511 -197.4 -463.9 416.6
C10 4.169 -1.113 -0.073 -840.2 102.4 85.8
O11 5.128 -0.799 -0.566 757.5 152.7 -282.2
O12 3.933 -1.982 0.815 162.1 -310.2 243.6
H13 -4.903 1.730 0.697 62.8 -8.4 -102.5
H14 -3.620 2.382 -0.505 -61.1 165.1 -73.5
H15 -4.366 0.757 -1.051 50.0 222.9 318.7
H16 -1.782 0.900 -1.184 11.7 -112.8 206.8
H17 -0.541 -0.438 1.269 -64.1 73.3 -120.8
H18 2.664 -0.623 -1.416 -5.4 -176.2 -625.1
H19 3.008 0.578 -0.630 53.7 555.9 20.8
H20 3.003 -2.183 0.972 -80.3 54.9 -0.6